Computed enthalpies of homolysis (isolated molecules, 298.15 K, some bonds left out, ±0.6 kcal/mol):

**CC(CCCc1ccccc1)C(=O)O**

| bond | radicals formed | enthalpy of homolysis (kcal/mol) |
| --- | --- | --- |
| C-H | CC(CCCc1cc[c]cc1)C(=O)O + [H] | 113.0 |
| C-H | CC(CCCc1c[c]ccc1)C(=O)O + [H] | 112.8 |
| C-H | CC(CCCc1[c]cccc1)C(=O)O + [H] | 112.6 |
| O-H | CC(CCCc1ccccc1)C([O])=O + [H] | 109.2 |
| C-O | CC([C]=O)CCCc1ccccc1 + [OH] | 109.1 |
| C-C | [CH2]CCC(C)C(=O)O + [c]1ccccc1 | 103.1 |
| C-H | [CH2]C(CCCc1ccccc1)C(=O)O + [H] | 102.9 |
| C-H | CC([CH]CCc1ccccc1)C(=O)O + [H] | 100.1 |
| C-H | CC(C[CH]Cc1ccccc1)C(=O)O + [H] | 99.6 |
| C-C | C[CH]CCCc1ccccc1 + O=[C]O | 91.2 |
| C-C | [CH2]C(C)C(=O)O + [CH2]Cc1ccccc1 | 90.6 |
| C-H | C[C](CCCc1ccccc1)C(=O)O + [H] | 90.4 |
| C-H | CC(CC[CH]c1ccccc1)C(=O)O + [H] | 87.5 |
| C-C | [CH3] + O=C(O)[CH]CCCc1ccccc1 | 83.1 |
| C-C | C[CH]C(=O)O + [CH2]CCc1ccccc1 | 82.2 |
| C-C | [CH2]CC(C)C(=O)O + [CH2]c1ccccc1 | 77.8 |

**CC(CCCc1ccccc1)C(=O)OO**

| bond | radicals formed | enthalpy of homolysis (kcal/mol) |
| --- | --- | --- |
| C-H | CC(CCCc1cc[c]cc1)C(=O)OO + [H] | 112.7 |
| C-H | CC(CCCc1c[c]ccc1)C(=O)OO + [H] | 112.5 |
| C-H | CC(CCCc1[c]cccc1)C(=O)OO + [H] | 112.1 |
| C-C | [CH2]CCC(C)C(=O)OO + [c]1ccccc1 | 102.9 |
| C-H | [CH2]C(CCCc1ccccc1)C(=O)OO + [H] | 102.4 |
| C-H | CC([CH]CCc1ccccc1)C(=O)OO + [H] | 99.9 |
| C-H | CC(C[CH]Cc1ccccc1)C(=O)OO + [H] | 98.4 |
| O-H | CC(CCCc1ccccc1)C(=O)O[O] + [H] | 98.0 |
| C-C | [CH2]C(C)C(=O)OO + [CH2]Cc1ccccc1 | 91.3 |
| C-H | C[C](CCCc1ccccc1)C(=O)OO + [H] | 90.8 |
| C-H | CC(CC[CH]c1ccccc1)C(=O)OO + [H] | 88.2 |
| C-C | [CH3] + O=C([CH]CCCc1ccccc1)OO | 83.4 |
| C-O | CC([C]=O)CCCc1ccccc1 + [O]O | 82.9 |
| C-C | C[CH]C(=O)OO + [CH2]CCc1ccccc1 | 82.9 |
| C-C | [CH2]CC(C)C(=O)OO + [CH2]c1ccccc1 | 77.8 |
| O-O | CC(CCCc1ccccc1)C([O])=O + [OH] | 46.2 |